**Computed bonds broken and formed (gas phase, 298.15 K, bond dissociation enthalpies in kcal/mol, from a machine-learned potential, ±0.5 kcal/mol)**

CC1CC1Br + ClCl -> Cl + CC1CC1(Cl)Br; broken H-C in CC1CC1Br 105.0, Cl-Cl in ClCl 57.8; formed H-Cl in Cl 103.0, C-Cl in CC1CC1(Cl)Br 85.6; ΔH 162.8 - 188.6 = -25.8 kcal/mol

CC1CC1CCO + C -> CCC1CC1C + CO; broken C-C in CC1CC1CCO 83.9, C-H in C 104.7; formed C-C in CCC1CC1C 86.5, C-H in CO 96.0; ΔH 188.6 - 182.5 = 6.1 kcal/mol

CCC1CC1C(C)(C)C + F -> CF + CCC1CC1C(C)C; broken C-C in CCC1CC1C(C)(C)C 85.2, F-H in F 136.3; formed C-F in CF 110.3, C-H in CCC1CC1C(C)C 95.9; ΔH 221.5 - 206.2 = 15.3 kcal/mol

CCC1CC1CCO + N -> CN + CC1CC1CCO; broken C-C in CCC1CC1CCO 86.6, N-H in N 107.2; formed C-N in CN 84.2, C-H in CC1CC1CCO 98.0; ΔH 193.8 - 182.2 = 11.6 kcal/mol

CCC1CC1CN + C -> CC + CC1CC1CN; broken C-C in CCC1CC1CN 86.9, C-H in C 104.7; formed C-C in CC 90.0, C-H in CC1CC1CN 98.3; ΔH 191.6 - 188.3 = 3.3 kcal/mol